## Geometry, computed (isolated molecules, Å, at the energy minimum)

### C=CC[C@@H]1C[C@H]1P(C)C, C8H15P

24
C=CC[C@@H]1C[C@H]1P(C)C
C -3.3427 -1.6211 -0.5249
C -2.4225 -0.6803 -0.3197
C -1.8956 -0.2861 1.0257
C -0.4115 -0.5378 1.1377
C 0.4307 0.2987 2.0464
C 0.5436 0.4707 0.5471
P 2.0362 -0.1250 -0.2884
C 2.9911 1.4433 -0.3524
C 1.4136 -0.1585 -2.0166
H -3.6760 -1.8764 -1.5203
H -3.7871 -2.1590 0.3027
H -1.9905 -0.1646 -1.1718
H -2.0782 0.7795 1.1944
H -2.4309 -0.8323 1.8051
H -0.1161 -1.5752 1.0353
H -0.0597 1.0876 2.5985
H 1.2560 -0.1767 2.5567
H 0.0817 1.3664 0.1400
H 3.2926 1.7223 0.6565
H 3.8922 1.3013 -0.9481
H 2.4047 2.2557 -0.7850
H 0.6783 -0.9557 -2.1209
H 0.9529 0.7899 -2.2991
H 2.2374 -0.3668 -2.6989

Rotational constants (GHz): 2.347, 0.737, 0.606

### C=CC[C@@H]1C[C@@H]1S, C6H10S

17
C=CC[C@@H]1C[C@@H]1S
C 0.6775 2.0951 0.4922
C 1.1155 1.3895 -0.5501
C 0.9378 -0.0877 -0.7457
C 0.2623 -0.7871 0.3995
C -0.4918 -2.0630 0.1738
C -1.2411 -0.8058 0.5352
S -2.3032 -0.1097 -0.7112
H 0.8474 3.1600 0.5527
H 0.1424 1.6304 1.3089
H 1.6458 1.9061 -1.3427
H 0.3661 -0.2534 -1.6616
H 1.9178 -0.5418 -0.9174
H 0.7821 -0.7091 1.3463
H -0.4365 -2.8437 0.9166
H -0.5827 -2.4028 -0.8481
H -1.6343 -0.7537 1.5398
H -2.0051 1.1769 -0.4883

Rotational constants (GHz): 3.006, 1.669, 1.298

### C=CC[C@@H]1C[C@H]1S, C6H10S

17
C=CC[C@@H]1C[C@H]1S
C -2.1554 -0.6786 0.1023
C -1.8577 0.6174 0.1820
C -0.4796 1.1837 0.3630
C 0.6036 0.1519 0.5101
C 2.0132 0.4922 0.1270
C 1.2050 -0.4462 -0.7304
S 1.7317 -2.1442 -0.7626
H -3.1760 -1.0082 -0.0263
H -1.3911 -1.4409 0.1665
H -2.6607 1.3434 0.1139
H -0.2469 1.8291 -0.4903
H -0.4788 1.8437 1.2354
H 0.4975 -0.5297 1.3436
H 2.2092 1.4769 -0.2714
H 2.8130 0.0625 0.7111
H 0.8530 -0.0553 -1.6747
H 0.5200 -2.6977 -0.8992

Rotational constants (GHz): 3.536, 1.385, 1.052

### C=CC[C@@H]1C[C@H]1c1ccc(C#N)cc1, C13H13N

27
C=CC[C@@H]1C[C@H]1c1ccc(C#N)cc1
C 0.6361 2.6777 -1.1762
C 1.0002 2.2058 -2.3680
C 1.2440 0.7605 -2.6942
C 1.1338 -0.1677 -1.5182
C 0.7024 -1.5849 -1.7113
C -0.2368 -0.6018 -1.0521
C -0.5438 -0.6750 0.3925
C -1.7742 -0.2063 0.8589
C -2.0869 -0.2298 2.2098
C -1.1606 -0.7295 3.1251
C -1.4723 -0.7552 4.5239
N -1.7204 -0.7761 5.6552
C 0.0737 -1.2032 2.6754
C 0.3733 -1.1746 1.3229
H 0.4840 2.0258 -0.3265
H 0.4784 3.7354 -1.0239
H 1.1352 2.9020 -3.1884
H 0.5343 0.4460 -3.4666
H 2.2340 0.6600 -3.1490
H 1.8447 0.0093 -0.7197
H 1.1389 -2.3488 -1.0848
H 0.4528 -1.9041 -2.7128
H -1.0583 -0.2522 -1.6640
H -2.4935 0.1851 0.1522
H -3.0408 0.1369 2.5597
H 0.7877 -1.5901 3.3878
H 1.3342 -1.5455 0.9924

Rotational constants (GHz): 1.644, 0.328, 0.304

### C=CC[C@@H]1C[C@@H]1c1ccc(C(F)(F)F)cc1, C13H13F3

29
C=CC[C@@H]1C[C@@H]1c1ccc(C(F)(F)F)cc1
C -0.0157 2.6418 0.3752
C 1.1968 2.3658 0.8519
C 2.1340 1.3650 0.2456
C 2.3905 0.2000 1.1720
C 2.7923 -1.1312 0.6146
C 1.4234 -0.9704 1.2197
C 0.1724 -0.9615 0.4185
C -1.0361 -0.7127 1.0737
C -2.2340 -0.6478 0.3769
C -2.2373 -0.8344 -1.0005
C -3.5057 -0.7216 -1.7883
F -3.6082 -1.6888 -2.7094
F -3.5743 0.4442 -2.4518
F -4.5929 -0.7922 -1.0147
C -1.0479 -1.0980 -1.6697
C 0.1447 -1.1665 -0.9615
H -0.6598 3.3628 0.8576
H -0.3962 2.1473 -0.5101
H 1.5415 2.8701 1.7492
H 3.0894 1.8431 0.0140
H 1.7193 1.0075 -0.6980
H 2.8194 0.4706 2.1284
H 3.5085 -1.7318 1.1542
H 2.8657 -1.2041 -0.4608
H 1.2985 -1.4023 2.2037
H -1.0326 -0.5534 2.1436
H -3.1586 -0.4510 0.8984
H -1.0545 -1.2601 -2.7383
H 1.0575 -1.3905 -1.4941

Rotational constants (GHz): 1.064, 0.285, 0.261

### C=CC[C@@H]1C[C@@H]1c1ccc(F)cc1, C12H13F

26
C=CC[C@@H]1C[C@@H]1c1ccc(F)cc1
C -0.6532 1.5211 -3.3060
C -0.4221 1.0031 -2.1007
C 0.5564 -0.0980 -1.8296
C 1.6730 0.3486 -0.9177
C 2.4270 -0.6683 -0.1131
C 1.5070 0.2907 0.5894
C 0.2232 -0.1321 1.2131
C -0.6906 0.8525 1.6025
C -1.9070 0.5242 2.1845
C -2.2058 -0.8136 2.3741
F -3.3817 -1.1430 2.9355
C -1.3313 -1.8179 2.0115
C -0.1142 -1.4658 1.4337
H -0.1369 1.1500 -4.1820
H -1.3644 2.3216 -3.4494
H -0.9540 1.3952 -1.2404
H 0.0374 -0.9412 -1.3664
H 0.9745 -0.4560 -2.7728
H 2.2403 1.1942 -1.2843
H 3.4892 -0.5409 0.0273
H 2.1061 -1.6950 -0.2154
H 2.0003 1.0934 1.1216
H -0.4420 1.8942 1.4457
H -2.6157 1.2806 2.4870
H -1.5967 -2.8498 2.1867
H 0.5811 -2.2480 1.1653

Rotational constants (GHz): 1.270, 0.480, 0.402